## Computed bond lengths and angles (isolated molecules, atoms numbered as in the SMILES, hydrogens last)

### CC(C)(C)[C@H]1C[C@@](B(O)O)([C@H](CCO)NCO)N1

bond	length (Å)
C1-C2	1.526
C2-C3	1.527
C2-C4	1.526
C2-C5	1.527
C5-C6	1.538
C6-C7	1.544
C7-B8	1.586
B8-O9	1.355
B8-O10	1.365
C7-C11	1.533
C11-C12	1.534
C12-C13	1.524
C13-O14	1.429
C11-N15	1.474
N15-C16	1.455
C16-O17	1.398
C7-N18	1.522
N18-C5	1.492
C1-H19	1.090
C1-H20	1.091
C1-H21	1.090
C3-H22	1.091
C3-H23	1.091
C3-H24	1.092
C4-H25	1.091
C4-H26	1.091
C4-H27	1.091
C5-H28	1.094
C6-H29	1.090
C6-H30	1.086
O9-H31	0.980
O10-H32	0.961
C11-H33	1.099
C12-H34	1.094
C12-H35	1.093
C13-H36	1.092
C13-H37	1.088
O14-H38	0.959
N15-H39	1.013
C16-H40	1.100
C16-H41	1.088
O17-H42	0.974
N18-H43	1.015

angle	value (degrees)
C1-C2-C3	109.0
C1-C2-C4	109.8
C1-C2-C5	112.1
C3-C2-C4	110.1
C3-C2-C5	108.0
C4-C2-C5	107.8
C2-C5-C6	120.5
C2-C5-N18	115.3
C6-C5-N18	90.3
C5-C6-C7	87.8
C6-C7-B8	116.9
C6-C7-C11	114.0
C6-C7-N18	89.0
B8-C7-C11	114.8

### CC(C)(C)[C@H]1C[C@@](B(O)O)([C@@H](CCO)NCO)N1

bond	length (Å)
C1-C2	1.526
C2-C3	1.528
C2-C4	1.525
C2-C5	1.526
C5-C6	1.540
C6-C7	1.549
C7-B8	1.599
B8-O9	1.369
B8-O10	1.352
C7-C11	1.533
C11-C12	1.540
C12-C13	1.511
C13-O14	1.434
C11-N15	1.474
N15-C16	1.462
C16-O17	1.397
C7-N18	1.513
N18-C5	1.490
C1-H19	1.091
C1-H20	1.091
C1-H21	1.091
C3-H22	1.092
C3-H23	1.091
C3-H24	1.091
C4-H25	1.091
C4-H26	1.091
C4-H27	1.089
C5-H28	1.095
C6-H29	1.085
C6-H30	1.088
O9-H31	0.960
O10-H32	0.982
C11-H33	1.093
C12-H34	1.090
C12-H35	1.088
C13-H36	1.092
C13-H37	1.094
O14-H38	0.958
N15-H39	1.017
C16-H40	1.096
C16-H41	1.088
O17-H42	0.965
N18-H43	1.014

angle	value (degrees)
C1-C2-C3	110.0
C1-C2-C4	109.8
C1-C2-C5	108.0
C3-C2-C4	108.9
C3-C2-C5	107.7
C4-C2-C5	112.5
C2-C5-C6	121.8
C2-C5-N18	116.4
C6-C5-N18	89.4
C5-C6-C7	86.7
C6-C7-B8	112.7
C6-C7-C11	118.5
C6-C7-N18	88.3
B8-C7-C11	112.4

### N[C@](O)(CC(F)F)c1ccc(F)cc1

bond	length (Å)
N1-C2	1.438
C2-O3	1.435
C2-C4	1.531
C4-C5	1.506
C5-F6	1.368
C5-F7	1.360
C2-C8	1.522
C8:C9	1.395
C9:C10	1.391
C10:C11	1.382
C11-F12	1.343
C11:C13	1.383
C13:C14	1.389
C14:C8	1.395
N1-H15	1.010
N1-H16	1.011
O3-H17	0.961
C4-H18	1.089
C4-H19	1.089
C5-H20	1.086
C9-H21	1.080
C10-H22	1.080
C13-H23	1.080
C14-H24	1.081

angle	value (degrees)
N1-C2-O3	113.7
N1-C2-C4	110.3
N1-C2-C8	109.2
O3-C2-C4	104.0
O3-C2-C8	110.0
C4-C2-C8	109.5
C2-C4-C5	114.3
C4-C5-F6	111.0
C4-C5-F7	109.1
F6-C5-F7	106.5
C2-C8-C9	121.1
C2-C8-C14	119.9
C9-C8-C14	119.0
C8-C9-C10	120.8

### CC(=O)[C@H](C)CC[N+](=O)[O-]

bond	length (Å)
C1-C2	1.502
C2=O3	1.213
C2-C4	1.522
C4-C5	1.531
C4-C6	1.524
C6-C7	1.521
C7-N8	1.492
N8=O9	1.221
N8-O10	1.225
C1-H11	1.085
C1-H12	1.091
C1-H13	1.090
C4-H14	1.093
C5-H15	1.089
C5-H16	1.089
C5-H17	1.090
C6-H18	1.090
C6-H19	1.090
C7-H20	1.084
C7-H21	1.085

angle	value (degrees)
C1-C2-O3	122.4
C1-C2-C4	116.7
O3-C2-C4	120.9
C2-C4-C5	108.4
C2-C4-C6	111.5
C5-C4-C6	110.3
C4-C6-C7	114.1
C6-C7-N8	109.1
C7-N8-O9	117.6
C7-N8-O10	117.3
O9-N8-O10	125.1

### C#Cc1ccc2ccc(S)nc2c1

bond	length (Å)
C1#C2	1.207
C2-C3	1.430
C3:C4	1.420
C4:C5	1.369
C5:C6	1.414
C6:C7	1.416
C7:C8	1.364
C8:C9	1.423
C9-S10	1.761
C9:N11	1.308
N11:C12	1.367
C12:C13	1.411
C13:C3	1.380
C12:C6	1.414
C1-H14	1.061
C4-H15	1.080
C5-H16	1.082
C7-H17	1.082
C8-H18	1.080
S10-H19	1.337
C13-H20	1.080

angle	value (degrees)
C1-C2-C3	179.5
C2-C3-C4	119.5
C2-C3-C13	120.4
C4-C3-C13	120.0
C3-C4-C5	120.2
C4-C5-C6	120.6
C5-C6-C7	123.1
C5-C6-C12	119.4
C7-C6-C12	117.5
C6-C7-C8	119.5
C7-C8-C9	118.4
C8-C9-S10	116.9
C8-C9-N11	124.3
S10-C9-N11	118.8

### CC(=O)[C@H]1[C@H](CN)CO[C@H]2c3nnccc3S[C@@H]2[C@H]1N

bond	length (Å)
C1-C2	1.501
C2=O3	1.214
C2-C4	1.525
C4-C5	1.539
C5-C6	1.528
C6-N7	1.463
C5-C8	1.530
C8-O9	1.420
O9-C10	1.391
C10-C11	1.506
C11:N12	1.317
N12:N13	1.342
N13:C14	1.329
C14:C15	1.398
C15:C16	1.374
C16-S17	1.746
S17-C18	1.837
C18-C19	1.532
C19-N20	1.463
C19-C4	1.550
C18-C10	1.540
C16:C11	1.402
C1-H21	1.091
C1-H22	1.086
C1-H23	1.091
C4-H24	1.092
C5-H25	1.093
C6-H26	1.090
C6-H27	1.097
N7-H28	1.011
N7-H29	1.010
C8-H30	1.088
C8-H31	1.095
C10-H32	1.104
C14-H33	1.081
C15-H34	1.080
C18-H35	1.092
C19-H36	1.093
N20-H37	1.013
N20-H38	1.011

angle	value (degrees)
C1-C2-O3	122.2
C1-C2-C4	117.7
O3-C2-C4	120.1
C2-C4-C5	108.1
C2-C4-C19	108.8
C5-C4-C19	116.4
C4-C5-C6	110.6
C4-C5-C8	114.7
C6-C5-C8	110.1
C5-C6-N7	111.2
C5-C8-O9	112.0
C8-O9-C10	113.3
O9-C10-C11	111.4
O9-C10-C18	114.6